Computed conformers (isolated molecules, atoms numbered as in the SMILES, hydrogens last, from a machine-learned potential, ±0.4 kJ/mol)

CN([C@@H]1CC[C@@H]2CNCC[C@H]2C1)[C@H]1CCCC[C@@H]2CCNC[C@@H]21:

| conformer | shape | ΔE (kJ/mol) |
| --- | --- | --- |
| 1 | C1-N2-C3-C4 -67°; C1-N2-C13-C14 -57° | 0.00 |
| 2 | C1-N2-C3-C4 -55°; C1-N2-C13-C14 -56° | 11.99 |
| 3 | C1-N2-C3-C4 46°; C1-N2-C13-C14 -52° | 19.49 |
| 4 | C1-N2-C3-C4 -162°; C1-N2-C13-C14 -47° | 21.45 |
| 5 | C1-N2-C3-C4 -39°; C1-N2-C13-C14 128° | 24.52 |

CN([C@@H]1CC[C@@H]2CNCC[C@H]2C1)[C@H]1CCCC[C@@H]2CCNC[C@H]21:

| conformer | shape | ΔE (kJ/mol) |
| --- | --- | --- |
| 1 | C1-N2-C3-C4 58°; C1-N2-C13-C14 176° | 0.00 |
| 2 | C1-N2-C3-C4 52°; C1-N2-C13-C14 58° | 2.63 |
| 3 | C1-N2-C3-C4 175°; C1-N2-C13-C14 -52° | 3.78 |
| 4 | C1-N2-C3-C4 -61°; C1-N2-C13-C14 -66° | 5.12 |
| 5 | C1-N2-C3-C4 -73°; C1-N2-C13-C14 -57° | 13.73 |

CN([C@@H]1CC[C@@H]2CNCC[C@H]2OC1)[C@H]1CCO[C@@H]2CCCC[C@@H]21:

| conformer | shape | ΔE (kJ/mol) |
| --- | --- | --- |
| 1 | C1-N2-C3-C4 58°; C1-N2-C14-C15 163° | 0.00 |
| 2 | C1-N2-C3-C4 52°; C1-N2-C14-C15 69° | 4.63 |
| 3 | C1-N2-C3-C4 177°; C1-N2-C14-C15 -72° | 6.65 |
| 4 | C1-N2-C3-C4 -87°; C1-N2-C14-C15 -172° | 7.12 |
| 5 | C1-N2-C3-C4 -69°; C1-N2-C14-C15 -54° | 8.45 |

CN([C@@H]1[C@@H]2CCCC[C@@H]2C[C@H]2CCO[C@@H]21)[C@H]1CC[C@H]2CSS[C@@H]21:

| conformer | shape | ΔE (kJ/mol) |
| --- | --- | --- |
| 1 | C1-N2-C3-C4 85°; C1-N2-C16-C17 -167° | 0.00 |
| 2 | C1-N2-C3-C4 90°; C1-N2-C16-C17 -47° | 6.36 |
| 3 | C1-N2-C3-C4 -143°; C1-N2-C16-C17 -41° | 6.73 |
| 4 | C1-N2-C3-C4 166°; C1-N2-C16-C17 -73° | 10.40 |

CN([C@@H]1[C@@H]2CCCC[C@@H]2C[C@H]2CCO[C@H]21)[C@H]1CC[C@@H]2CSS[C@@H]21:

| conformer | shape | ΔE (kJ/mol) |
| --- | --- | --- |
| 1 | C1-N2-C3-C4 92°; C1-N2-C16-C17 82° | 0.00 |
| 2 | C1-N2-C3-C4 86°; C1-N2-C16-C17 -179° | 3.82 |
| 3 | C1-N2-C3-C4 89°; C1-N2-C16-C17 -60° | 14.77 |
| 4 | C1-N2-C3-C4 -88°; C1-N2-C16-C17 -46° | 15.85 |
| 5 | C1-N2-C3-C4 70°; C1-N2-C16-C17 -180° | 17.65 |

CN(C1CCCC1)[C@@H]1C[C@@H]2CCC[C@@H]2N1:

| conformer | shape | ΔE (kJ/mol) |
| --- | --- | --- |
| 1 | C1-N2-C3-C4 177°; C1-N2-C8-C9 56° | 0.00 |
| 2 | C1-N2-C3-C4 59°; C1-N2-C8-C9 -178° | 4.74 |
| 3 | C1-N2-C3-C4 74°; C1-N2-C8-C9 55° | 5.17 |
| 4 | C1-N2-C3-C4 -79°; C1-N2-C8-C9 56° | 5.72 |
| 5 | C1-N2-C3-C4 -178°; C1-N2-C8-C9 58° | 6.38 |